Computed reaction enthalpies from bond strengths (isolated molecules, 298.15 K, bond dissociation enthalpies in kJ/mol, ±2 kJ/mol)

COc1cccnc1CN + N -> NN + COc1cccnc1C
Broken: N-C in COc1cccnc1CN 310.2, N-H in N 448.6
Formed: N-N in NN 273.5, C-H in COc1cccnc1C 378.4
ΔH = 758.8 - 651.9 = 106.9 kJ/mol

CN(C)CC(N=O)c1ccc(N)cc1 + O -> CN(C)CC(O)N=O + Nc1ccccc1
Broken: C-C in CN(C)CC(N=O)c1ccc(N)cc1 310.3, O-H in O 496.4
Formed: C-O in CN(C)CC(O)N=O 289.7, C-H in Nc1ccccc1 475.5
ΔH = 806.7 - 765.2 = 41.5 kJ/mol

O=C1OCCC1S + BrBr -> Br + O=C1OCC(Br)C1S
Broken: H-C in O=C1OCCC1S 413.7, Br-Br in BrBr 192.5
Formed: H-Br in Br 364.7, C-Br in O=C1OCC(Br)C1S 281.7
ΔH = 606.2 - 646.4 = -40.2 kJ/mol

CN(C)[N+](=O)[O-] + CCl -> CCN(C)[N+](=O)[O-] + Cl
Broken: C-H in CN(C)[N+](=O)[O-] 389.5, C-Cl in CCl 349.7
Formed: C-C in CCN(C)[N+](=O)[O-] 347.5, H-Cl in Cl 431.1
ΔH = 739.2 - 778.6 = -39.4 kJ/mol

C#Cn1nnnc1Cl + Cl -> ClCl + C#Cn1cnnn1
Broken: Cl-C in C#Cn1nnnc1Cl 421.5, Cl-H in Cl 431.1
Formed: Cl-Cl in ClCl 242.0, C-H in C#Cn1cnnn1 511.2
ΔH = 852.6 - 753.2 = 99.4 kJ/mol

C=CC1CCCC(C(N)=O)O1 + ClCl -> C=CC1CCCC(Cl)O1 + NC(=O)Cl
Broken: C-C in C=CC1CCCC(C(N)=O)O1 362.1, Cl-Cl in ClCl 242.0
Formed: C-Cl in C=CC1CCCC(Cl)O1 356.4, C-Cl in NC(=O)Cl 353.2
ΔH = 604.1 - 709.6 = -105.5 kJ/mol